Calculated enthalpies of isomers (isolated molecules, 298.15 K)

**C15H13N7O (±0.04 eV)**

isomer: relative enthalpy (eV)
O=C(NCc1cn[nH]c1)Nc1cccc2cnc3nc[nH]c3c12: 0.000
O=C(N[C@H]1CNCc2nnncc21)c1cccc2cnncc12: 3.345

**C6H10N2O3S (±0.01 eV)**

CO/C(CS(C)(=O)=O)=N/CC#N: 0.000
CO/C(CS(C)(=O)=O)=N\CC#N: 0.117